# Calculated proton affinities (isolated molecules, 298.15 K, machine-learned potential, ±2 kJ/mol)

## O=C(O)c1ccc(C(=O)O)nn1

| ion formed | atom | proton affinity (kJ/mol) |
| --- | --- | --- |
| O=C(O)c1ccc(C(=O)O)[nH+]n1 | N | 871.4 |
| O=C(O)c1ccc(C(O)=[OH+])nn1 | O | 795.0 |

## O=C(O)c1ccc(C(F)(F)F)nn1

| ion formed | atom | proton affinity (kJ/mol) |
| --- | --- | --- |
| O=C(O)c1ccc(C(F)(F)F)n[nH+]1 | N | 860.8 |
| O=C(O)c1ccc(C(F)(F)F)[nH+]n1 | N | 846.1 |
| OC(=[OH+])c1ccc(C(F)(F)F)nn1 | O | 791.2 |

## O=C(O)c1ccc(C2CC2)nn1

| ion formed | atom | proton affinity (kJ/mol) |
| --- | --- | --- |
| O=C(O)c1ccc(C2CC2)n[nH+]1 | N | 915.5 |
| O=C(O)c1ccc(C2CC2)[nH+]n1 | N | 908.0 |
| OC(=[OH+])c1ccc(C2CC2)nn1 | O | 841.7 |

## O=C(O)c1ccc(CO)nn1

| ion formed | atom | proton affinity (kJ/mol) |
| --- | --- | --- |
| O=C(O)c1ccc(CO)[nH+]n1 | N | 911.4 |
| O=C(O)c1ccc(CO)n[nH+]1 | N | 908.2 |
| OCc1ccc(C(O)=[OH+])nn1 | O | 830.2 |

## O=C(O)c1ccc(Cc2ccccc2)nn1

| ion formed | atom | proton affinity (kJ/mol) |
| --- | --- | --- |
| O=C(O)c1ccc(Cc2ccccc2)[nH+]n1 | N | 926.7 |
| O=C(O)c1ccc(Cc2ccccc2)n[nH+]1 | N | 918.7 |
| OC(=[OH+])c1ccc(Cc2ccccc2)nn1 | O | 837.1 |

## O=C(O)c1ccc(Cl)nn1

| ion formed | atom | proton affinity (kJ/mol) |
| --- | --- | --- |
| O=C(O)c1ccc(Cl)n[nH+]1 | N | 877.3 |
| O=C(O)c1ccc(Cl)[nH+]n1 | N | 864.8 |
| OC(=[OH+])c1ccc(Cl)nn1 | O | 807.5 |

## O=C(O)c1ccc(F)nn1

| ion formed | atom | proton affinity (kJ/mol) |
| --- | --- | --- |
| O=C(O)c1ccc(F)n[nH+]1 | N | 868.6 |
| O=C(O)c1ccc(F)[nH+]n1 | N | 845.5 |
| OC(=[OH+])c1ccc(F)nn1 | O | 802.5 |

## O=Cc1ccc(-c2ccccc2)nn1

| ion formed | atom | proton affinity (kJ/mol) |
| --- | --- | --- |
| O=Cc1ccc(-c2ccccc2)[nH+]n1 | N | 924.3 |
| O=Cc1ccc(-c2ccccc2)n[nH+]1 | N | 914.4 |
| [OH+]=Cc1ccc(-c2ccccc2)nn1 | O | 838.1 |